Electron affinities of radicals, computed (isolated molecules, 298.15 K, machine-learned potential, ±0.5 kcal/mol)

radical: anion, electron affinity (kcal/mol)
[NH]C(O)c1c[nH]nn1: [NH-]C(O)c1c[nH]nn1, 37.1
[NH]C(O)c1cncnn1: [NH-]C(O)c1cncnn1, 45.3
NC([O])c1c[nH]nn1: NC([O-])c1c[nH]nn1, 56.3
NC([O])c1cncnn1: NC([O-])c1cncnn1, 67.1
NC(O)C1=C[N]N=N1: NC(O)c1c[n-]nn1, 85.7